**Bond lengths and angles (computed, gas phase, atoms numbered as in the SMILES, hydrogens last)**

**CC(=O)C[P@@](C[C@@H](C)c1ccccc1)[C@@H]1CCCCCN1**

bond: length (Å)
- C1-C2: 1.507
- C2=O3: 1.215
- C2-C4: 1.504
- C4-P5: 1.861
- P5-C6: 1.846
- C6-C7: 1.534
- C7-C8: 1.527
- C7-C9: 1.511
- C9:C10: 1.394
- C10:C11: 1.392
- C11:C12: 1.390
- C12:C13: 1.392
- C13:C14: 1.390
- P5-C15: 1.868
- C15-C16: 1.533
- C16-C17: 1.529
- C17-C18: 1.523
- C18-C19: 1.526
- C19-C20: 1.532
- C20-N21: 1.465
- C14:C9: 1.398
- N21-C15: 1.461

angle: value (degrees)
- C1-C2-O3: 121.9
- C1-C2-C4: 116.5
- O3-C2-C4: 121.6
- C2-C4-P5: 109.0
- C4-P5-C6: 97.7
- C4-P5-C15: 98.7
- C6-P5-C15: 104.2
- P5-C6-C7: 114.1
- C6-C7-C8: 110.4
- C6-C7-C9: 111.1
- C8-C7-C9: 112.2
- C7-C9-C10: 120.6
- C7-C9-C14: 121.0
- C10-C9-C14: 118.3

**CC(=O)C[P@@](C[C@@H](C)c1ccccc1)[C@H]1CCCCCN1**

bond: length (Å)
- C1-C2: 1.506
- C2=O3: 1.213
- C2-C4: 1.511
- C4-P5: 1.859
- P5-C6: 1.859
- C6-C7: 1.541
- C7-C8: 1.524
- C7-C9: 1.513
- C9:C10: 1.397
- C10:C11: 1.389
- C11:C12: 1.392
- C12:C13: 1.389
- C13:C14: 1.393
- P5-C15: 1.855
- C15-C16: 1.530
- C16-C17: 1.530
- C17-C18: 1.531
- C18-C19: 1.529
- C19-C20: 1.522
- C20-N21: 1.460
- C14:C9: 1.395
- N21-C15: 1.464

angle: value (degrees)
- C1-C2-O3: 121.8
- C1-C2-C4: 116.9
- O3-C2-C4: 121.2
- C2-C4-P5: 115.2
- C4-P5-C6: 98.4
- C4-P5-C15: 100.7
- C6-P5-C15: 97.9
- P5-C6-C7: 114.7
- C6-C7-C8: 111.0
- C6-C7-C9: 110.3
- C8-C7-C9: 113.8
- C7-C9-C10: 119.2
- C7-C9-C14: 122.4
- C10-C9-C14: 118.3

**CC(=O)C[P@@](C[C@H](C)c1ccccc1)[C@@H]1CCCCCN1**

bond: length (Å)
- C1-C2: 1.507
- C2=O3: 1.214
- C2-C4: 1.505
- C4-P5: 1.863
- P5-C6: 1.846
- C6-C7: 1.540
- C7-C8: 1.524
- C7-C9: 1.513
- C9:C10: 1.397
- C10:C11: 1.390
- C11:C12: 1.392
- C12:C13: 1.390
- C13:C14: 1.393
- P5-C15: 1.874
- C15-C16: 1.532
- C16-C17: 1.527
- C17-C18: 1.529
- C18-C19: 1.529
- C19-C20: 1.532
- C20-N21: 1.461
- C14:C9: 1.395
- N21-C15: 1.457

angle: value (degrees)
- C1-C2-O3: 121.9
- C1-C2-C4: 116.6
- O3-C2-C4: 121.4
- C2-C4-P5: 109.0
- C4-P5-C6: 97.4
- C4-P5-C15: 98.6
- C6-P5-C15: 101.0
- P5-C6-C7: 114.4
- C6-C7-C8: 111.2
- C6-C7-C9: 110.1
- C8-C7-C9: 113.8
- C7-C9-C10: 119.2
- C7-C9-C14: 122.3
- C10-C9-C14: 118.3

**CC(=O)C[P@@](C[C@H](C)c1ccccc1)[C@H]1CCCCCN1**

bond: length (Å)
- C1-C2: 1.504
- C2=O3: 1.216
- C2-C4: 1.505
- C4-P5: 1.868
- P5-C6: 1.860
- C6-C7: 1.543
- C7-C8: 1.524
- C7-C9: 1.513
- C9:C10: 1.397
- C10:C11: 1.389
- C11:C12: 1.392
- C12:C13: 1.389
- C13:C14: 1.393
- P5-C15: 1.867
- C15-C16: 1.531
- C16-C17: 1.532
- C17-C18: 1.532
- C18-C19: 1.529
- C19-C20: 1.527
- C20-N21: 1.459
- C14:C9: 1.395
- N21-C15: 1.465

angle: value (degrees)
- C1-C2-O3: 122.1
- C1-C2-C4: 117.0
- O3-C2-C4: 120.9
- C2-C4-P5: 112.3
- C4-P5-C6: 95.9
- C4-P5-C15: 101.1
- C6-P5-C15: 104.0
- P5-C6-C7: 113.8
- C6-C7-C8: 110.9
- C6-C7-C9: 110.2
- C8-C7-C9: 113.8
- C7-C9-C10: 119.2
- C7-C9-C14: 122.4
- C10-C9-C14: 118.3

**O=C(CC(F)(F)F)NCS**

bond: length (Å)
- O1=C2: 1.217
- C2-C3: 1.521
- C3-C4: 1.505
- C4-F5: 1.334
- C4-F6: 1.333
- C4-F7: 1.348
- C2-N8: 1.355
- N8-C9: 1.439
- C9-S10: 1.818

angle: value (degrees)
- O1-C2-C3: 120.2
- O1-C2-N8: 122.5
- C3-C2-N8: 117.2
- C2-C3-C4: 116.5
- C3-C4-F5: 110.8
- C3-C4-F6: 112.3
- C3-C4-F7: 112.1
- F5-C4-F6: 107.6
- F5-C4-F7: 106.7
- F6-C4-F7: 107.0
- C2-N8-C9: 119.5
- N8-C9-S10: 114.7

**CC(C)[C@@H]1CNC[C@H]1C=O**

bond: length (Å)
- C1-C2: 1.525
- C2-C3: 1.524
- C2-C4: 1.525
- C4-C5: 1.529
- C5-N6: 1.457
- N6-C7: 1.458
- C7-C8: 1.541
- C8-C9: 1.500
- C9=O10: 1.208
- C8-C4: 1.556

angle: value (degrees)
- C1-C2-C3: 110.2
- C1-C2-C4: 110.9
- C3-C2-C4: 111.0
- C2-C4-C5: 115.2
- C2-C4-C8: 113.6
- C5-C4-C8: 103.2
- C4-C5-N6: 102.3
- C5-N6-C7: 104.4
- N6-C7-C8: 103.4
- C7-C8-C9: 110.6
- C7-C8-C4: 104.6
- C9-C8-C4: 110.5
- C8-C9-O10: 125.0